# Computed reaction energies (gas phase, 298.15 K, from a machine-learned potential, ±3 kJ/mol)

reaction: type | reaction enthalpy (kJ/mol) | ΔG (kJ/mol)
COOC1CCCC(Br)C1 + chlorine (ClCl) → COOC1CC(Cl)CC(Br)C1 + hydrogen chloride (Cl): chlorination of a saturated carbon | -127.8 | -126.2